Enthalpies of isomers, computed (gas phase, 298.15 K)

**C6H8O5 (±0.9 kJ/mol)**

| isomer | relative enthalpy (kJ/mol) |
| --- | --- |
| COC(=O)/C=C\C(=O)OCO | 18.2 |
| COC(=O)/C=C/C(=O)OCO | 0.0 |

**C13H16 (±1 kJ/mol)**

| isomer | relative enthalpy (kJ/mol) |
| --- | --- |
| Cc1ccc(/C=C\[C@@H]2C[C@@H]2C)cc1 | 5.3 |
| Cc1ccc(/C=C/[C@@H]2C[C@@H]2C)cc1 | 2.0 |
| Cc1ccc(/C=C\[C@@H]2C[C@H]2C)cc1 | 1.7 |
| Cc1ccc(/C=C/[C@@H]2C[C@H]2C)cc1 | 0.0 |

**C7H10F2O (±0.8 kJ/mol)**

| isomer | relative enthalpy (kJ/mol) |
| --- | --- |
| O/C(=C/C(F)F)CC1CC1 | 6.0 |
| O/C(=C\C(F)F)CC1CC1 | 0.0 |

**C15H24F2N2O5 (±1.4 kJ/mol)**

| isomer | relative enthalpy (kJ/mol) |
| --- | --- |
| C=C/C(N)=C(/C(N)(F)F)[C@@]12CO[C@@]1(O)CC[C@@H](O)[C@@H]2O[C@H](C)OC | 127.9 |
| C=C/C(N)=C(/C(N)(F)F)[C@@]12CO[C@]1(O)CC[C@@H](O)[C@H]2O[C@@H](C)OC | 23.5 |
| C=C/C(N)=C(/C(N)(F)F)[C@@]12CO[C@]1(O)CC[C@H](O)[C@@H]2O[C@@H](C)OC | 5.3 |
| C=C/C(N)=C(/C(N)(F)F)[C@@]12CO[C@]1(O)CC[C@H](O)[C@H]2O[C@H](C)OC | 0.0 |

**C8H17NO4S (±3 kJ/mol)**

| isomer | relative enthalpy (kJ/mol) |
| --- | --- |
| C[C@@H](CN(C)C)OC(=O)CS(C)(=O)=O | 94.9 |
| COC(=O)[C@@H](CCCN)CS(C)(=O)=O | 64.2 |
| COC(=O)CNS(=O)(=O)CC(C)(C)C | 43.4 |
| COC(=O)CS(=O)(=O)NCC(C)(C)C | 38.0 |
| CC(=O)OCS(=O)(=O)NCC(C)(C)C | 36.2 |
| CC(C)(C)CNC(=O)OCS(C)(=O)=O | 14.7 |
| CC(=O)OCNS(=O)(=O)CC(C)(C)C | 12.0 |
| CC(C)(C)COC(=O)NCS(C)(=O)=O | 0.0 |

**C6H8O2S (±0.8 kJ/mol)**

| isomer | relative enthalpy (kJ/mol) |
| --- | --- |
| C=C[C@@H]1C[C@H](S)C(=O)O1 | 1.3 |
| C=C[C@@H]1C[C@@H](S)C(=O)O1 | 0.0 |

**C11H17N5O3 (±1.2 kJ/mol)**

| isomer | relative enthalpy (kJ/mol) |
| --- | --- |
| NC(=O)OC(=O)[C@@H]1CCCC[C@H]1CCc1nnn[nH]1 | 1.3 |
| NC(=O)OC(=O)[C@@H]1CCCC[C@@H]1CCc1nnn[nH]1 | 0.0 |

**C6H12N2O3 (±0.9 kJ/mol)**

| isomer | relative enthalpy (kJ/mol) |
| --- | --- |
| N[C@@H](O)[C@@H]1COCN[C@@H]1C=O | 11.5 |
| N[C@@H](O)[C@@H]1COCN[C@H]1C=O | 3.0 |
| N[C@@H](O)[C@H]1COCN[C@H]1C=O | 2.9 |
| N[C@@H](O)[C@H]1COCN[C@@H]1C=O | 0.0 |